Effects of one substituent, computed (gas phase, 298.15 K, machine-learned potential, ±0.02 eV)

Bond dissociation enthalpy

substituent	molecule	product	bond dissociation enthalpy (eV)
cyclopropyl	CC#CCC(=O)CC1CC1	CC#CCC(=O)[CH]C1CC1 + [H]	3.791
dimethylamino	CC#CCC(=O)CN(C)C	CC#CCC(=O)[CH]N(C)C + [H]	3.330
methoxymethyl	CC#CCC(=O)CCOC	CC#CCC(=O)[CH]COC + [H]	4.012
amino	CC#CCC(=O)CN	CC#CCC(=O)[CH]N + [H]	3.267
hydroxymethyl	CC#CCC(=O)CCO	CC#CCC(=O)[CH]CO + [H]	4.114
dihydroxyboryl	CC#CCC(=O)CB(O)O	CC#CCC(=O)[CH]B(O)O + [H]	3.983
H	CC#CCC(C)=O	[CH2]C(=O)CC#CC + [H]	4.162

Proton affinity

substituent	molecule	product	proton affinity (eV)
methoxymethyl	COCc1cccnc1C(=O)O	COCc1ccc[nH+]c1C(=O)O	9.576
hydroxy	O=C(O)c1ncccc1O	O=C(O)c1[nH+]cccc1O	9.303
mercapto	O=C(O)c1ncccc1S	O=C(O)c1[nH+]cccc1S	9.362
tert-butyl	CC(C)(C)c1cccnc1C(=O)O	CC(C)(C)c1ccc[nH+]c1C(=O)O	9.612
methylthio	CSc1cccnc1C(=O)O	CSc1ccc[nH+]c1C(=O)O	9.727
fluoro	O=C(O)c1ncccc1F	O=C(O)c1[nH+]cccc1F	9.319
H	O=C(O)c1ccccn1	O=C(O)c1cccc[nH+]1	9.463
isopropenyl	C=C(C)c1cccnc1C(=O)O	C=C(C)c1ccc[nH+]c1C(=O)O	9.585